Vibrations (calculated, gas phase, harmonic)

**CCSCC(=O)OC, C5H10O2S**

Vibrational wavenumbers, cm⁻¹: 35, 48, 114, 119, 160, 200, 236, 289, 302, 360, 425, 608, 673, 726, 761, 814, 857, 935, 997, 1052, 1070, 1085, 1163, 1186, 1220, 1252, 1288, 1316, 1333, 1413, 1461, 1471, 1482, 1497, 1499, 1508, 1513, 1782, 3044, 3061, 3065, 3091, 3111, 3117, 3136, 3148, 3158, 3181
Zero-point energy: 93.4 kcal/mol
Entropy at 298.15 K (vibrations below 60 cm^-1 counted as 60): 413.5 J/(mol K)
Rotational constants (GHz): 3.167, 0.996, 0.873

**NC[C@H]1C=C(c2ccc(N)cc2)C1, C11H14N2**

Vibrational wavenumbers, cm⁻¹: 42, 49, 85, 116, 150, 218, 250, 271, 285, 315, 358, 412, 434, 439, 458, 494, 532, 612, 644, 651, 731, 776, 817, 828, 835, 850, 874, 900, 920, 954, 970, 972, 1005, 1030, 1051, 1088, 1094, 1100, 1111, 1144, 1196, 1204, 1211, 1217, 1269, 1299, 1308, 1334, 1348, 1358, 1387, 1393, 1468, 1475, 1499, 1552, 1624, 1652, 1663, 1665, 1674, 3025, 3035, 3036, 3080, 3092, 3170, 3170, 3186, 3187, 3189, 3493, 3568, 3578, 3670
Zero-point energy: 144.6 kcal/mol
Entropy at 298.15 K (vibrations below 60 cm^-1 counted as 60): 457.7 J/(mol K)
Rotational constants (GHz): 2.996, 0.314, 0.293